## Reaction enthalpies from bond strengths (computed, gas phase, 298.15 K, bond dissociation enthalpies in kcal/mol, from a machine-learned potential, ±0.6 kcal/mol)

CC(=O)Oc1nc(C(C)C)c[nH]1 + O -> CC(C)c1c[nH]c(O)n1 + CC(=O)O
Broken: C-O in CC(=O)Oc1nc(C(C)C)c[nH]1 106.0, O-H in O 118.6
Formed: C-O in CC(C)c1c[nH]c(O)n1 118.9, O-H in CC(=O)O 109.3
ΔH = 224.6 - 228.2 = -3.6 kcal/mol